**Enthalpies of isomers (computed, isolated molecules, 298.15 K)**

C8H11ClSi (±0.5 kcal/mol)

{"isomer": "Cc1ccc(C[SiH2]Cl)cc1", "relative_enthalpy_kcal_per_mol": 0.0}
{"isomer": "[SiH3]Cc1cccc(CCl)c1", "relative_enthalpy_kcal_per_mol": 38.3}

C15H28S (±0.3 kcal/mol)

{"isomer": "CC(C)(C)[C@]12CCCCCC[C@@H]1CCCS2", "relative_enthalpy_kcal_per_mol": 0.0}
{"isomer": "CC(C)(C)[C@]12CCCCCC[C@H]1CCCS2", "relative_enthalpy_kcal_per_mol": 4.4}

C7H11NO5 (±0.2 kcal/mol)

{"isomer": "COC(=O)[C@H]1CCC[C@H]([N+](=O)[O-])O1", "relative_enthalpy_kcal_per_mol": 0.0}
{"isomer": "COC(=O)[C@H]1CCC[C@@H]([N+](=O)[O-])O1", "relative_enthalpy_kcal_per_mol": 3.1}

C20H28N2O2 (±1 kcal/mol)

{"isomer": "CC(=O)N[C@H]1CC[C@H](NC(=O)CCCc2ccccc2)[C@H]2CC[C@H]21", "relative_enthalpy_kcal_per_mol": 0.0}
{"isomer": "O=C(Nc1ccccc1)[C@]12CC[C@H]3NCCC[C@@H]3C[C@H]1CCCO2", "relative_enthalpy_kcal_per_mol": 7.6}
{"isomer": "CCO[C@H](C)c1ccc(C#N)c(NC[C@H]2C[C@@H]3CCCO[C@@H]3C2)c1", "relative_enthalpy_kcal_per_mol": 28.4}
{"isomer": "C#C[C@H](CCc1cccnc1)[C@@]1(OC)CCCC[C@H](NC(C)=O)C1", "relative_enthalpy_kcal_per_mol": 53.7}
{"isomer": "O/N=C/[C@H]1C[C@H](COc2cccc3c2NCC3)C[C@@H]2CCC[C@H]2C1", "relative_enthalpy_kcal_per_mol": 57.4}
{"isomer": "C[C@H]1CCCC[C@H](OC[C@H]2C[C@@H](O)[C@H](C#Cc3ccncn3)C2)C1", "relative_enthalpy_kcal_per_mol": 61.9}
{"isomer": "C[C@H]1C[C@H](C(=O)CN(C)C)[C@@H](CCOC#Cc2ccccc2)[C@@H]1N", "relative_enthalpy_kcal_per_mol": 77.5}
{"isomer": "CC(=O)[C@H]1CC[C@H]2NCC[C@H](C#Cc3cocc3N(C)C)C[C@@H]2C1", "relative_enthalpy_kcal_per_mol": 77.8}
{"isomer": "C#C[C@H]1[C@H]2[C@H](CC[C@H]1NO)NC[C@@]2(COc1ccccc1)C(C)C", "relative_enthalpy_kcal_per_mol": 100.3}

C13H19NO3S (±0.3 kcal/mol)

{"isomer": "C#CO/N=C/[C@H]1CCC[C@H]2S[C@H](OCC)C[C@H]2O1", "relative_enthalpy_kcal_per_mol": 0.0}
{"isomer": "C#CO/N=C/[C@H]1CCC[C@@H]2S[C@H](OCC)C[C@H]2O1", "relative_enthalpy_kcal_per_mol": 1.2}
{"isomer": "C#CO/N=C/[C@H]1CCC[C@@H]2S[C@@H](OCC)C[C@H]2O1", "relative_enthalpy_kcal_per_mol": 4.0}
{"isomer": "C#CO/N=C/[C@H]1CCC[C@H]2S[C@H](OCC)C[C@@H]2O1", "relative_enthalpy_kcal_per_mol": 4.1}

C14H11ClFN5OS (±1 kcal/mol)

{"isomer": "O=C(Cc1c(Cl)cccc1[C@H](F)Nc1cn[nH]n1)c1ccsn1", "relative_enthalpy_kcal_per_mol": 0.0}
{"isomer": "Oc1[nH]c(Sc2cc(Cl)ccc2F)cc1C/N=C/n1cncn1", "relative_enthalpy_kcal_per_mol": 5.5}

C7H10F2O (±0.5 kcal/mol)

{"isomer": "C=CO[C@H](/C=C/C)C(F)F", "relative_enthalpy_kcal_per_mol": 0.0}
{"isomer": "C=CCCO/C=C/C(F)F", "relative_enthalpy_kcal_per_mol": 1.0}
{"isomer": "C=CC/C=C/OCC(F)F", "relative_enthalpy_kcal_per_mol": 3.7}

C5H8OSi (±0.17 kcal/mol)

{"isomer": "C#CC[C@H]1O[C@@H]1[SiH3]", "relative_enthalpy_kcal_per_mol": 0.0}
{"isomer": "C#CC[C@H]1O[C@H]1[SiH3]", "relative_enthalpy_kcal_per_mol": 1.0}